## Electron affinities of radicals, calculated (gas phase, 298.15 K, ±0.03 eV)

radical	anion	electron affinity (eV)
[O]C(=O)CCC(O)c1ccc([N+](=O)[O-])cc1	O=C([O-])CCC(O)c1ccc([N+](=O)[O-])cc1	4.262
O=C(O)[CH]CC(O)c1ccc([N+](=O)[O-])cc1	O=C(O)[CH-]CC(O)c1ccc([N+](=O)[O-])cc1	2.643
C[Si](C)(C)[C]1CCC(C(F)F)C1=O	C[Si](C)(C)[C-]1CCC(C(F)F)C1=O	2.378
C[Si](C)(C)C1CC[C](C(F)F)C1=O	C[Si](C)(C)C1CC[C-](C(F)F)C1=O	2.489
[CH2]C(=O)OCSCC(F)(F)F	[CH2-]C(=O)OCSCC(F)(F)F	2.338
CN(C)[C]1CC(C(F)(F)F)OC1=O	CN(C)[C-]1CC(C(F)(F)F)OC1=O	1.579
COC(=O)[C]1c2sncc2OC(C(N)=O)N1C(F)(F)F	COC(=O)[C-]1c2sncc2OC(C(N)=O)N1C(F)(F)F	2.842
COC(=O)C1c2sncc2O[C](C(N)=O)N1C(F)(F)F	COC(=O)C1c2sncc2O[C-](C(N)=O)N1C(F)(F)F	2.317
COC(=O)C1c2sncc2OC(C([NH])=O)N1C(F)(F)F	COC(=O)C1c2sncc2OC(C([NH-])=O)N1C(F)(F)F	3.730
C(=CC12CCCC1C[N]C2)Oc1nnsn1	C(=CC12CCCC1C[N-]C2)Oc1nnsn1	1.065